## Computed isomers (gas phase, 298.15 K)

### C11H15Br (±0.5 kcal/mol)

isomer: ΔH relative to the lowest isomer listed (kcal/mol)
CCC[C@H](Br)c1ccc(C)cc1: 0.0
CC(C)c1cccc(CCBr)c1: 0.7

### C8H13BN4O2 (±0.7 kcal/mol)

CCN(B(O)O)[C@H]1CCc2ncnnc21: 0.0
Nc1nnnc2c1CC[C@H](B(O)O)CC2: 16.9

### C16H24N2 (±0.3 kcal/mol)

c1ccc(CN[C@H]2C[C@@H]3CCCCN[C@@H]3C2)cc1: 0.0
c1ccc(CN[C@H]2C[C@H]3CCCCN[C@@H]3C2)cc1: 0.8
c1ccc(CN[C@H]2C[C@@H]3CCCCN[C@H]3C2)cc1: 0.8
c1ccc(CN[C@H]2C[C@H]3CCCCN[C@H]3C2)cc1: 1.4

### C8H13NO (±0.2 kcal/mol)

C=CC[C@H]1NC(=O)[C@@H]1CC: 0.0
C=CC[C@H]1NC(=O)[C@H]1CC: 0.9